One bond to hydrogen stretched or pressed, computed positions (Å) and forces (eV/Å, ±0.009). Atoms in the order of the SMILES, hydrogens last

molecule               bond    relaxed length (Å)  length (Å)  force on H, away from its neighbour (eV/Å)  energy above the relaxed shape (eV)
CS/C(C)=N/O            C1–H7   1.087               0.957       6.443                                       0.367
C/C(=C/CCl)S(C)(=O)=O  C1–H12  1.088               1.306       -4.005                                      0.536
CO/C=C/C=C\C=C/S       C1–H11  1.091               0.961       6.291                                       0.361

CS/C(C)=N/O:

Positions:
C1 2.253 0.195 -0.611
S2 1.055 -1.138 -0.507
C3 -0.358 -0.278 0.054
C4 -1.592 -1.100 0.249
N5 -0.276 0.981 0.266
O6 -1.525 1.477 0.709
H7 2.392 0.586 0.251
H8 3.173 -0.256 -0.971
H9 1.910 0.956 -1.305
H10 -2.393 -0.714 -0.379
H11 -1.407 -2.142 0.001
H12 -1.922 -1.026 1.283
H13 -1.329 2.406 0.843

Forces:
C1 -0.875 -2.440 -5.629
S2 -0.037 -0.075 -0.030
C3 0.013 0.037 -0.004
C4 0.007 -0.023 0.010
N5 0.004 -0.021 0.007
O6 0.000 0.003 0.004
H7 0.906 2.593 5.829
H8 -0.013 -0.031 -0.087
H9 0.004 -0.060 -0.088
H10 -0.003 0.004 -0.004
H11 -0.002 0.008 0.001
H12 -0.001 0.002 -0.005
H13 -0.002 0.005 -0.005

C/C(=C/CCl)S(C)(=O)=O:

Positions:
C1 -1.573 0.852 -1.257
C2 -0.714 -0.012 -0.386
C3 -1.104 -0.471 0.810
C4 -0.333 -1.299 1.779
Cl5 0.125 -0.267 3.181
S6 0.909 -0.340 -1.045
C7 1.921 0.816 -0.174
O8 0.883 0.042 -2.426
O9 1.334 -1.661 -0.679
H10 -1.732 0.384 -2.225
H11 -1.094 1.813 -1.447
H12 -2.724 1.060 -0.677
H13 -2.094 -0.178 1.144
H14 0.577 -1.710 1.367
H15 -0.951 -2.095 2.184
H16 1.569 1.822 -0.386
H17 1.876 0.599 0.891
H18 2.929 0.676 -0.557

Forces:
C1 -2.988 0.540 1.572
C2 -0.250 0.020 0.137
C3 0.051 -0.016 0.005
C4 0.001 0.014 -0.004
Cl5 -0.003 -0.004 -0.011
S6 0.037 -0.008 0.020
C7 -0.002 -0.013 -0.002
O8 -0.019 0.005 -0.023
O9 -0.018 0.032 -0.013
H10 -0.184 -0.005 0.035
H11 -0.159 0.060 0.088
H12 3.524 -0.625 -1.798
H13 0.004 0.005 -0.012
H14 0.010 -0.008 0.002
H15 -0.004 -0.003 0.002
H16 -0.001 0.000 0.005
H17 -0.001 0.003 -0.001
H18 -0.001 0.002 -0.002

CO/C=C/C=C\C=C/S:

Positions:
C1 3.271 -0.407 1.072
O2 3.178 -1.092 -0.163
C3 1.973 -1.070 -0.762
C4 0.846 -0.479 -0.324
C5 -0.368 -0.556 -1.107
C6 -1.571 -0.038 -0.774
C7 -1.872 0.650 0.461
C8 -3.009 1.305 0.756
S9 -4.412 1.584 -0.252
H10 4.293 -0.531 1.412
H11 3.077 0.527 0.958
H12 2.584 -0.833 1.805
H13 1.998 -1.611 -1.698
H14 0.836 0.064 0.608
H15 -0.291 -1.081 -2.052
H16 -2.381 -0.182 -1.478
H17 -1.123 0.632 1.243
H18 -3.135 1.744 1.735
H19 -3.870 1.245 -1.425

Forces:
C1 1.233 -5.785 0.865
O2 0.006 -0.137 -0.141
C3 -0.001 0.035 0.033
C4 0.008 -0.016 -0.025
C5 0.021 0.000 0.018
C6 -0.017 0.002 0.000
C7 0.044 -0.028 -0.007
C8 -0.039 0.018 -0.007
S9 0.002 -0.002 -0.003
H10 -0.008 -0.095 0.023
H11 -1.281 6.109 -0.787
H12 0.037 -0.109 0.022
H13 -0.001 -0.008 -0.005
H14 0.007 0.002 0.004
H15 -0.002 -0.002 0.000
H16 -0.004 0.009 0.001
H17 -0.009 0.004 -0.005
H18 0.001 0.005 0.010
H19 -0.001 -0.002 0.005